**Calculated interaction energies (isolated molecules, molecules kept rigid in the shapes that they have in contact, zero with the same shapes far apart, ±0.4 kJ/mol)**

C[P@@H]C(=O)O and N#Cc1ccccc1, H···N

| distance (Å) | interaction energy (kJ/mol) |
| --- | --- |
| 1.50 | -15.8 |
| 1.70 | -35.9 |
| 1.90 | -40.4 |
| 2.10 | -38.1 |
| 2.30 | -33.5 |
| 2.60 | -26.0 |
| 2.90 | -19.7 |
| 3.40 | -12.5 |
| 3.90 | -8.2 |
| 4.90 | -3.9 |
| 5.90 | -2.1 |
| 7.90 | -0.9 |

C[SiH2]OCBr and O, O···H

| distance (Å) | interaction energy (kJ/mol) |
| --- | --- |
| 1.62 | -3.3 |
| 1.82 | -16.8 |
| 2.02 | -19.7 |
| 2.22 | -18.2 |
| 2.42 | -15.4 |
| 2.72 | -11.2 |
| 3.02 | -7.9 |
| 3.52 | -4.5 |
| 4.02 | -2.6 |
| 5.02 | -1.1 |
| 6.02 | -0.5 |
| 8.02 | -0.2 |